Computed enthalpies of isomers (gas phase, 298.15 K)

C11H10N2O4 (±0.03 eV):

isomer: relative enthalpy (eV)
CC(=O)[C@@](O)(C#N)Cc1ccc([N+](=O)[O-])cc1: 0.525
CC(=O)O[C@@H](CC#N)c1ccc([N+](=O)[O-])cc1: 0.000
CC(=O)C[C@@](O)(C#N)c1ccc([N+](=O)[O-])cc1: 0.491
N#C[C@@](O)(C[C@H]1CO1)c1ccc([N+](=O)[O-])cc1: 1.754
COC(=O)/N=C/C=C/c1ccc([N+](=O)[O-])cc1: 0.766

C15H13NO (±0.012 eV):

CC(=O)[C@H]1C=C[C@H](c2ccc(C#N)cc2)C=C1: 0.024
CC(=O)[C@H]1C=C[C@@H](c2ccc(C#N)cc2)C=C1: 0.000